Calculated positions (Å), relaxed molecules. Atoms in the order of the SMILES, hydrogens last

# O=C(/C=C/C(F)F)OCF

atom x y z
O1 0.003 -0.440 -1.771
C2 0.420 -0.449 -0.646
C3 -0.191 0.238 0.513
C4 -1.281 0.978 0.338
C5 -1.964 1.703 1.447
F6 -2.069 3.020 1.126
F7 -1.257 1.621 2.599
O8 1.553 -1.097 -0.261
C9 2.210 -1.814 -1.271
F10 1.633 -3.043 -1.397
H11 0.278 0.121 1.478
H12 -1.726 1.073 -0.645
H13 -2.969 1.330 1.643
H14 3.232 -1.943 -0.933
H15 2.129 -1.298 -2.222

# C=C(C)CC(=O)O/N=C/CO

atom x y z
C1 1.558 2.680 -0.115
C2 1.953 1.453 0.226
C3 2.510 1.122 1.577
C4 1.860 0.312 -0.759
C5 0.864 -0.715 -0.281
O6 1.089 -1.636 0.446
O7 -0.373 -0.402 -0.786
N8 -1.381 -1.254 -0.294
C9 -2.502 -0.944 -0.802
C10 -3.693 -1.742 -0.385
O11 -3.397 -2.746 0.546
H12 1.162 2.891 -1.099
H13 1.626 3.502 0.585
H14 1.930 0.335 2.059
H15 3.531 0.747 1.487
H16 2.517 1.999 2.221
H17 2.821 -0.197 -0.836
H18 1.564 0.683 -1.738
H19 -2.614 -0.132 -1.514
H20 -4.140 -2.184 -1.283
H21 -4.436 -1.055 0.033
H22 -2.448 -2.720 0.712

# N#C[C@@H]1C=C[C@@H](C2CC2)C=C1

atom x y z
N1 -1.085 0.933 4.583
C2 -0.899 1.120 3.456
C3 -0.662 1.360 2.023
C4 -1.652 0.587 1.193
C5 -1.288 -0.256 0.229
C6 0.131 -0.539 -0.157
C7 0.366 -0.226 -1.621
C8 1.437 -0.968 -2.365
C9 -0.014 -1.239 -2.660
C10 1.109 0.198 0.706
C11 0.769 1.046 1.673
H12 -0.836 2.431 1.872
H13 -2.699 0.750 1.414
H14 -2.054 -0.767 -0.342
H15 0.311 -1.617 -0.037
H16 0.224 0.815 -1.881
H17 1.986 -1.724 -1.823
H18 2.013 -0.431 -3.104
H19 -0.427 -2.175 -2.313
H20 -0.415 -0.884 -3.597
H21 2.158 0.031 0.496
H22 1.530 1.552 2.253

# C[Si](C)(C)[C@H]1COC(=O)[C@@H]1c1ccc(F)cc1

atom x y z
C1 -1.328 1.144 -2.213
Si2 -0.651 -0.518 -1.687
C3 -0.342 -1.584 -3.190
C4 -1.835 -1.368 -0.526
C5 0.999 -0.266 -0.806
C6 2.180 0.100 -1.696
O7 3.166 0.679 -0.819
C8 2.571 1.130 0.313
O9 3.184 1.646 1.200
C10 1.069 0.872 0.225
C11 0.406 0.608 1.544
C12 0.885 -0.390 2.393
C13 0.242 -0.679 3.589
C14 -0.884 0.052 3.927
F15 -1.511 -0.224 5.083
C16 -1.380 1.057 3.122
C17 -0.721 1.330 1.926
H18 -1.583 1.763 -1.352
H19 -2.237 1.012 -2.801
H20 -0.617 1.698 -2.829
H21 0.105 -2.540 -2.911
H22 -1.275 -1.795 -3.715
H23 0.330 -1.095 -3.897
H24 -1.433 -2.326 -0.193
H25 -2.027 -0.764 0.362
H26 -2.790 -1.561 -1.017
H27 1.248 -1.197 -0.285
H28 1.919 0.850 -2.447
H29 2.641 -0.751 -2.187
H30 0.645 1.784 -0.210
H31 1.775 -0.944 2.126
H32 0.603 -1.446 4.258
H33 -2.256 1.609 3.426
H34 -1.095 2.117 1.284

# NCC(=O)CC=O

atom x y z
N1 -1.108 0.643 1.031
C2 -1.023 -0.761 0.657
C3 0.019 -1.033 -0.411
O4 0.389 -2.161 -0.636
C5 0.556 0.136 -1.208
C6 1.569 0.932 -0.431
O7 1.855 0.724 0.723
H8 -0.339 0.888 1.641
H9 -1.964 0.819 1.536
H10 -0.820 -1.454 1.477
H11 -1.976 -1.060 0.215
H12 -0.247 0.822 -1.486
H13 1.029 -0.241 -2.116
H14 2.060 1.744 -0.992

# CC(C)(C)[C@H]1C[C@H]1C#N

atom x y z
C1 0.150 0.116 2.077
C2 -0.062 -0.300 0.619
C3 -1.312 -1.177 0.521
C4 1.162 -1.091 0.164
C5 -0.301 0.977 -0.175
C6 0.743 1.679 -0.979
C7 -0.444 1.054 -1.684
C8 -0.247 -0.092 -2.529
N9 -0.106 -1.007 -3.225
H10 -0.725 0.639 2.466
H11 1.013 0.775 2.171
H12 0.322 -0.762 2.699
H13 -2.197 -0.623 0.837
H14 -1.469 -1.522 -0.501
H15 -1.213 -2.052 1.164
H16 1.096 -1.405 -0.876
H17 1.247 -1.991 0.774
H18 2.078 -0.515 0.298
H19 -1.008 1.634 0.317
H20 1.689 1.181 -1.118
H21 0.786 2.758 -0.961
H22 -1.204 1.724 -2.056

# CP(C)[C@H]1C(=O)NC(=O)[C@@H]1C=O

atom x y z
C1 0.533 -0.798 1.998
P2 1.500 -0.622 0.444
C3 1.531 -2.366 -0.107
C4 0.192 0.079 -0.690
C5 -1.174 -0.531 -0.476
O6 -1.528 -1.666 -0.673
N7 -1.997 0.460 0.051
C8 -1.419 1.707 0.126
O9 -1.940 2.711 0.538
C10 -0.012 1.571 -0.444
C11 0.084 2.433 -1.693
O12 0.402 2.005 -2.771
H13 0.236 0.182 2.373
H14 -0.351 -1.424 1.876
H15 1.182 -1.250 2.747
H16 0.537 -2.808 -0.138
H17 1.983 -2.424 -1.096
H18 2.161 -2.926 0.584
H19 0.520 -0.110 -1.713
H20 -2.953 0.284 0.318
H21 0.683 2.001 0.285
H22 -0.170 3.493 -1.540

# C=C(/C=C/N(C)C)CC#N

atom x y z
C1 1.961 0.976 -2.294
C2 0.813 0.760 -1.633
C3 0.744 -0.117 -0.476
C4 -0.392 -0.379 0.206
N5 -0.536 -1.253 1.255
C6 0.662 -1.841 1.806
C7 -1.555 -0.919 2.232
C8 -0.448 1.440 -2.118
C9 -1.007 2.384 -1.146
N10 -1.459 3.124 -0.381
H11 2.877 0.493 -1.985
H12 2.004 1.637 -3.147
H13 1.678 -0.569 -0.172
H14 -1.320 0.106 -0.068
H15 0.383 -2.563 2.568
H16 1.322 -1.089 2.257
H17 1.214 -2.360 1.024
H18 -2.441 -0.553 1.719
H19 -1.822 -1.810 2.797
H20 -1.218 -0.146 2.933
H21 -0.241 1.982 -3.037
H22 -1.219 0.699 -2.340